**Conformers (computed, gas phase, atoms numbered as in the SMILES, hydrogens last, from a machine-learned potential, ±0.1 kcal/mol)**

CS/C=C\P

| conformer | shape | relative energy (kcal/mol) |
| --- | --- | --- |
| 1 | C1-S2-C3-C4 -166°; C3-C4-P5-H11 -49° | 0.00 |
| 2 | C1-S2-C3-C4 -180°; C3-C4-P5-H11 47° | 0.10 |

CC(C)[C@@]1(Cc2cnn[nH]2)Sc2nnccc2[C@@]1(F)NO

| conformer | shape | relative energy (kcal/mol) |
| --- | --- | --- |
| 1 | C1-C2-C4-C5 -63°; C2-C4-C5-C6 -178°; C4-C5-C6-C7 104°; C17-C18-N20-O21 -49°; C18-N20-O21-H36 -115° | 0.00 |
| 2 | C1-C2-C4-C5 67°; C2-C4-C5-C6 52°; C4-C5-C6-C7 -110°; C17-C18-N20-O21 -48°; C18-N20-O21-H36 -116° | 1.96 |
| 3 | C1-C2-C4-C5 -53°; C2-C4-C5-C6 -47°; C4-C5-C6-C7 115°; C17-C18-N20-O21 -47°; C18-N20-O21-H36 -119° | 2.24 |
| 4 | C1-C2-C4-C5 53°; C2-C4-C5-C6 -179°; C4-C5-C6-C7 103°; C17-C18-N20-O21 -180°; C18-N20-O21-H36 113° | 3.04 |
| 5 | C1-C2-C4-C5 -174°; C2-C4-C5-C6 -59°; C4-C5-C6-C7 81°; C17-C18-N20-O21 -166°; C18-N20-O21-H36 -124° | 3.36 |

CC(C)[C@@]1(Cc2cnn[nH]2)Sc2nnccc2[C@]1(F)NO

| conformer | shape | relative energy (kcal/mol) |
| --- | --- | --- |
| 1 | C1-C2-C4-C5 -57°; C2-C4-C5-C6 -180°; C4-C5-C6-C7 103°; C17-C18-N20-O21 65°; C18-N20-O21-H36 52° | 0.00 |
| 2 | C1-C2-C4-C5 -54°; C2-C4-C5-C6 -53°; C4-C5-C6-C7 110°; C17-C18-N20-O21 -46°; C18-N20-O21-H36 -126° | 1.06 |
| 3 | C1-C2-C4-C5 72°; C2-C4-C5-C6 -179°; C4-C5-C6-C7 105°; C17-C18-N20-O21 58°; C18-N20-O21-H36 -126° | 2.29 |
| 4 | C1-C2-C4-C5 -178°; C2-C4-C5-C6 -173°; C4-C5-C6-C7 102°; C17-C18-N20-O21 63°; C18-N20-O21-H36 51° | 3.00 |
| 5 | C1-C2-C4-C5 -174°; C2-C4-C5-C6 -55°; C4-C5-C6-C7 -23°; C17-C18-N20-O21 -63°; C18-N20-O21-H36 118° | 3.38 |